Conformers of C=Cc1cccc(CCSC)c1, computed (isolated molecules, atoms numbered as in the SMILES, hydrogens last, ±0.4 kJ/mol):

conformer: shape | relative energy (kJ/mol)
- 1: C1-C2-C3-C4 -162°; C6-C7-C8-C9 80°; C7-C8-C9-S10 63°; C8-C9-S10-C11 -91° | 0.0
- 2: C1-C2-C3-C4 8°; C6-C7-C8-C9 -78°; C7-C8-C9-S10 -62°; C8-C9-S10-C11 89° | 0.6
- 3: C1-C2-C3-C4 12°; C6-C7-C8-C9 -101°; C7-C8-C9-S10 62°; C8-C9-S10-C11 -89° | 0.7
- 4: C1-C2-C3-C4 -172°; C6-C7-C8-C9 -85°; C7-C8-C9-S10 179°; C8-C9-S10-C11 71° | 2.1
- 5: C1-C2-C3-C4 -174°; C6-C7-C8-C9 -86°; C7-C8-C9-S10 -179°; C8-C9-S10-C11 -70° | 2.1